# Calculated tautomers (isolated molecules, 298.15 K, ±1.7 kJ/mol)

tautomer A: tautomer B; ΔH (A to B) (kJ/mol); ΔG (A to B) (kJ/mol)
CC(=O)CNC(O)C=N: CC(=O)CNC(=O)CN; -99.1; -101.7
CC(=O)CN=C(O)CN: CC(=O)CNC(=O)CN; -60.5; -63.4
CC(O)=CNC(O)=CN: CC(=O)CNC(=O)CN; -121.1; -127.2
C=C(O)CNC(O)=CN: CC(=O)CNC(=O)CN; -142.4; -149.2